## Bond dissociation enthalpies of CC(=O)NC(C(=O)O)c1ccccc1, calculated (gas phase, 298.15 K, ±2 kJ/mol)

bond	radicals formed	bond dissociation enthalpy (kJ/mol)
C-C	CC(=O)N[CH]c1ccccc1 + O=[C]O	310.9
C-N	CC([NH])=O + O=C(O)[CH]c1ccccc1	332.5
C-H	CC(=O)N[C](C(=O)O)c1ccccc1 + hydrogen atom, [H]	348.8
C-C	CC(=O)N[CH]C(=O)O + phenyl radical, [c]1ccccc1	357.5
C-C	methyl radical, [CH3] + O=[C]NC(C(=O)O)c1ccccc1	373.2
C-N	acetyl radical, C[C]=O + [NH]C(C(=O)O)c1ccccc1	408.1
C-H	[CH2]C(=O)NC(C(=O)O)c1ccccc1 + hydrogen atom, [H]	412.1
N-H	CC(=O)[N]C(C(=O)O)c1ccccc1 + hydrogen atom, [H]	457.0
C-O	CC(=O)NC([C]=O)c1ccccc1 + hydroxyl radical, [OH]	462.2
O-H	CC(=O)NC(C([O])=O)c1ccccc1 + hydrogen atom, [H]	465.6
C-H	CC(=O)NC(C(=O)O)c1[c]cccc1 + hydrogen atom, [H]	471.3
C-H	CC(=O)NC(C(=O)O)c1c[c]ccc1 + hydrogen atom, [H]	471.7
C-H	CC(=O)NC(C(=O)O)c1cc[c]cc1 + hydrogen atom, [H]	472.2